**Bonds broken and formed, calculated (gas phase, 298.15 K, bond dissociation enthalpies in kJ/mol, ±1.9 kJ/mol)**

Cc1cncnn1 + hydrogen sulfide, S -> methanethiol, CS + c1cnncn1
Broken: C-C in Cc1cncnn1 428.3, S-H in hydrogen sulfide, S 380.5
Formed: C-S in methanethiol, CS 311.1, C-H in c1cnncn1 456.2
ΔH = 808.8 - 767.3 = 41.5 kJ/mol

Cc1cnn(C)n1 + hydrogen fluoride, F -> Cn1ncc(F)n1 + methane, C
Broken: C-C in Cc1cnn(C)n1 466.3, F-H in hydrogen fluoride, F 570.3
Formed: C-F in Cn1ncc(F)n1 541.3, C-H in methane, C 438.0
ΔH = 1036.6 - 979.3 = 57.3 kJ/mol